# Electron affinities of radicals, computed (isolated molecules, 298.15 K, ±0.5 kcal/mol)

{"radical": "CCOC1CCC([NH])CC1", "anion": "CCOC1CCC([NH-])CC1", "electron_affinity_kcal_per_mol": 21.5}
{"radical": "CCOC1CCC([N]C)C1F", "anion": "CCOC1CCC([N-]C)C1F", "electron_affinity_kcal_per_mol": 26.0}